Relaxed molecules: computed positions (Å); atoms in the order of the SMILES, hydrogens last

O=P(O)(O)[C@@H]1CCC[C@@H]1c1ccccc1

{"atoms": ["O", "P", "O", "O", "C", "C", "C", "C", "C", "C", "C", "C", "C", "C", "C", "H", "H", "H", "H", "H", "H", "H", "H", "H", "H", "H", "H", "H", "H", "H"],
 "positions": [[1.112, -1.28, 1.888], [1.496, -1.313, 0.475], [2.981, -1.801, 0.196], [0.68, -2.334, -0.427], [1.475, 0.278, -0.362], [2.464, 1.254, 0.337], [1.613, 2.436, 0.835], [0.209, 1.856, 0.96], [0.097, 1.006, -0.304], [-1.124, 0.133, -0.447], [-1.624, -0.133, -1.724], [-2.707, -0.984, -1.91], [-3.313, -1.587, -0.813], [-2.833, -1.322, 0.466], [-1.75, -0.465, 0.65], [3.307, -2.339, 0.922], [-0.271, -2.252, -0.282], [1.759, 0.082, -1.397], [2.95, 0.767, 1.183], [3.251, 1.569, -0.345], [1.612, 3.237, 0.095], [1.991, 2.848, 1.768], [0.151, 1.22, 1.844], [-0.574, 2.611, 1.019], [0.095, 1.694, -1.155], [-1.15, 0.327, -2.582], [-3.074, -1.179, -2.908], [-4.152, -2.254, -0.952], [-3.299, -1.783, 1.325], [-1.374, -0.29, 1.647]]}

Double bond: O1=P2
Aromatic bonds: C10:C11, C10:C15, C11:C12, C12:C13, C13:C14, C14:C15

C[S@@](=O)C1=C[C@@H](c2ccco2)C1

{"atoms": ["C", "S", "O", "C", "C", "C", "C", "C", "C", "C", "O", "C", "H", "H", "H", "H", "H", "H", "H", "H", "H", "H"],
 "positions": [[1.961, -1.763, -2.121], [0.894, -2.904, -1.226], [1.702, -3.503, -0.141], [-0.097, -1.649, -0.485], [-0.307, -1.38, 0.81], [-1.296, -0.269, 0.51], [-0.887, 1.081, 0.953], [0.226, 1.563, 1.562], [0.033, 2.977, 1.696], [-1.181, 3.241, 1.156], [-1.76, 2.097, 0.696], [-1.053, -0.598, -1.011], [2.464, -1.128, -1.394], [1.361, -1.175, -2.812], [2.681, -2.366, -2.668], [0.078, -1.802, 1.724], [-2.32, -0.479, 0.82], [1.075, 0.982, 1.876], [0.702, 3.693, 2.137], [-1.754, 4.14, 1.03], [-0.599, 0.217, -1.572], [-1.927, -0.975, -1.54]]}

Double bonds: S2=O3, C4=C5
Aromatic bonds: C7:C8, C7:O11, C8:C9, C9:C10, C10:O11

CCCC(=O)/C=C/[C@@H]1CO1

{"atoms": ["C", "C", "C", "C", "O", "C", "C", "C", "C", "O", "H", "H", "H", "H", "H", "H", "H", "H", "H", "H", "H", "H"],
 "positions": [[-0.224, 1.039, -3.872], [0.53, 0.272, -2.796], [-0.053, 0.512, -1.417], [0.664, -0.224, -0.311], [1.633, -0.925, -0.521], [0.112, -0.034, 1.058], [0.688, -0.612, 2.114], [0.183, -0.482, 3.493], [-1.087, -1.104, 3.893], [-0.992, 0.303, 3.675], [-0.185, 2.113, -3.69], [0.199, 0.853, -4.858], [-1.274, 0.746, -3.901], [0.51, -0.797, -3.009], [1.582, 0.558, -2.793], [-1.108, 0.223, -1.378], [-0.038, 1.577, -1.163], [-0.763, 0.59, 1.187], [1.576, -1.216, 1.961], [0.932, -0.344, 4.265], [-1.236, -1.401, 4.922], [-1.651, -1.643, 3.141]]}

Double bonds: C4=O5, C6=C7

O=[N+]([O-])c1ccc(/C=C/C=C/CO)cc1

{"atoms": ["O", "N", "O", "C", "C", "C", "C", "C", "C", "C", "C", "C", "O", "C", "C", "H", "H", "H", "H", "H", "H", "H", "H", "H", "H", "H"],
 "positions": [[0.003, -4.105, -4.244], [0.838, -3.213, -4.208], [1.751, -3.079, -5.01], [0.74, -2.234, -3.122], [1.678, -1.218, -3.047], [1.575, -0.301, -2.012], [0.556, -0.39, -1.057], [0.513, 0.599, 0.018], [-0.291, 0.571, 1.096], [-0.263, 1.588, 2.126], [-1.043, 1.564, 3.218], [-1.011, 2.616, 4.276], [-2.277, 3.243, 4.442], [-0.38, -1.428, -1.175], [-0.294, -2.351, -2.203], [2.463, -1.159, -3.784], [2.3, 0.499, -1.938], [1.217, 1.42, -0.074], [-0.994, -0.243, 1.236], [0.441, 2.403, 1.996], [-1.759, 0.762, 3.354], [-0.233, 3.352, 4.049], [-0.783, 2.176, 5.245], [-2.543, 3.591, 3.589], [-1.191, -1.51, -0.467], [-1.009, -3.152, -2.304]]}

Double bonds: O1=N2, C8=C9, C10=C11
Aromatic bonds: C4:C5, C4:C15, C5:C6, C6:C7, C7:C14, C14:C15